**Computed enthalpies of homolysis (gas phase, 298.15 K, from a machine-learned potential, ±2 kJ/mol)**

CC(O)C(=O)OCBr:

| bond | radicals formed | enthalpy of homolysis (kJ/mol) |
| --- | --- | --- |
| O-H | CC([O])C(=O)OCBr + [H] (hydrogen atom) | 460.6 |
| C-H | [CH2]C(O)C(=O)OCBr + [H] (hydrogen atom) | 431.5 |
| C-H | CC(O)C(=O)O[CH]Br + [H] (hydrogen atom) | 418.0 |
| C-O | CC(O)[C]=O + [O]CBr | 406.7 |
| C-C | C[CH]O + O=[C]OCBr | 380.6 |
| C-O | C[CH]C(=O)OCBr + [OH] (hydroxyl radical) | 379.1 |
| C-O | CC(O)C([O])=O + [CH2]Br | 370.6 |
| C-H | C[C](O)C(=O)OCBr + [H] (hydrogen atom) | 340.2 |
| C-C | [CH3] (methyl radical) + O=C([CH]O)OCBr | 317.4 |
| C-Br | [CH2]OC(=O)C(C)O + [Br] (bromine atom) | 284.9 |

O=NCCC(F)F:

| bond | radicals formed | enthalpy of homolysis (kJ/mol) |
| --- | --- | --- |
| C-F | O=NCC[CH]F + [F] (fluorine atom) | 506.9 |
| C-H | O=NCC[C](F)F + [H] (hydrogen atom) | 424.7 |
| C-H | O=NC[CH]C(F)F + [H] (hydrogen atom) | 422.9 |
| C-C | [CH2]CN=O + F[CH]F | 394.0 |
| C-H | O=N[CH]CC(F)F + [H] (hydrogen atom) | 292.7 |
| C-C | [CH2]N=O + [CH2]C(F)F | 259.9 |
| C-N | [N]=O + [CH2]CC(F)F | 165.4 |

CC(=CC(N)=O)C(=O)O:

| bond | radicals formed | enthalpy of homolysis (kJ/mol) |
| --- | --- | --- |
| N-H | CC(=CC([NH])=O)C(=O)O + [H] (hydrogen atom) | 470.4 |
| O-H | CC(=CC(N)=O)C([O])=O + [H] (hydrogen atom) | 458.4 |
| C-H | CC(=[C]C(N)=O)C(=O)O + [H] (hydrogen atom) | 449.0 |
| C-O | CC([C]=O)=CC(N)=O + [OH] (hydroxyl radical) | 442.8 |
| C-C | [CH3] (methyl radical) + NC(=O)C=[C]C(=O)O | 426.1 |
| C-C | C[C]=CC(N)=O + O=[C]O | 416.5 |
| C-C | [CH]=C(C)C(=O)O + N[C]=O | 411.0 |
| C-N | CC(=C[C]=O)C(=O)O + [NH2] (amino radical) | 368.8 |
| C-H | [CH2]C(=CC(N)=O)C(=O)O + [H] (hydrogen atom) | 364.2 |

CP(C)C=CC=NC#N:

| bond | radicals formed | enthalpy of homolysis (kJ/mol) |
| --- | --- | --- |
| C-C | [CH]=CP(C)C + [CH]=NC#N | 463.5 |
| C-N | CP(C)C=CC=[N] + [C]#N | 439.9 |
| C-H | CP(C)[C]=CC=NC#N + [H] (hydrogen atom) | 431.8 |
| C-H | CP(C)C=C[C]=NC#N + [H] (hydrogen atom) | 426.4 |
| C-H | CP(C)C=[C]C=NC#N + [H] (hydrogen atom) | 417.0 |
| C-H | [CH2]P(C)C=CC=NC#N + [H] (hydrogen atom) | 410.0 |
| C-P | C[P]C + [CH]=CC=NC#N | 363.7 |
| C-P | [CH3] (methyl radical) + C[P]C=CC=NC#N | 288.6 |